Computed tautomers (gas phase, 298.15 K, ±0.018 eV)

tautomer A: tautomer B, ΔH (A to B) (eV), ΔG (A to B) (eV), B at equilibrium (%)
CC=C(O)CCN: CCC(=O)CCN, -0.374, -0.404, >99
CCC(O)=CCN: CCC(=O)CCN, -0.351, -0.396, >99
COCC(N)C=CO: COCC(N)CC=O, -0.368, -0.389, >99
C#CCC=NC(C)C=C: C#CC=CNC(C)C=C, -0.115, -0.104, 98
C#CC1=COC(=CC)N1: C#Cc1coc(CC)n1, -1.055, -1.035, >99
COC(O)=CCCS: COC(=O)CCCS, -1.111, -1.090, >99
NC(O)=CSC[N+](=O)[O-]: NC(=O)CSC[N+](=O)[O-], -0.734, -0.723, >99
NC(O)=CSC=[N+]([O-])O: NC(=O)CSC[N+](=O)[O-], -1.259, -1.248, >99
NC(=O)CSC=[N+]([O-])O: NC(=O)CSC[N+](=O)[O-], -0.437, -0.436, >99
N=C(O)CSC=[N+]([O-])O: NC(=O)CSC[N+](=O)[O-], -0.969, -0.972, >99
NCCC=CC=[N+]([O-])O: NCCC=CC[N+](=O)[O-], -0.295, -0.260, >99
O=c1cnc(CO)c[nH]1: OCc1cnc(O)cn1, -0.079, -0.071, 94
C=CC=CC(O)=CF: C=CC=CC(=O)CF, -0.312, -0.346, >99
O=Cc1nc(=S)cc[nH]1: O=Cc1nccc(S)n1, -0.256, -0.268, >99
O=Cc1nccc(=S)[nH]1: O=Cc1nccc(S)n1, 0.118, 0.092, 3
C=C(O)C(C)CCBr: CC(=O)C(C)CCBr, -0.531, -0.534, >99
CC(O)=C(C)CCBr: CC(=O)C(C)CCBr, -0.509, -0.478, >99
OC(O)=C1C=CC(=S)S1: O=C(O)c1ccc(S)s1, -1.007, -1.022, >99
O=C(O)C1=CCC(=S)S1: O=C(O)c1ccc(S)s1, -0.492, -0.509, >99
O=C(O)C1C=CC(=S)S1: O=C(O)c1ccc(S)s1, -0.456, -0.480, >99